Bond dissociation enthalpy by substituent (computed, isolated molecules, 298.15 K, ±0.02 eV):

| substituent | molecule | product | bond dissociation enthalpy (eV) |
| --- | --- | --- | --- |
| ethynyl | C#CC(C)(C)CN | C#C[C](C)CN + [CH3] | 3.368 |
| carbamoyl | CC(C)(CN)C(N)=O | [CH3] + C[C](CN)C(N)=O | 3.565 |
| cyclopropyl | CC(C)(CN)C1CC1 | [CH3] + C[C](CN)C1CC1 | 3.707 |
| methylsulfonyl | CC(C)(CN)S(C)(=O)=O | [CH3] + C[C](CN)S(C)(=O)=O | 3.794 |
| chloro | CC(C)(Cl)CN | [CH3] + C[C](Cl)CN | 3.840 |

| substituent | molecule | product | bond dissociation enthalpy (eV) |
| --- | --- | --- | --- |
| ethyl | CCNC(=O)NCCO | CCNC(=O)[N]CCO + [H] | 4.405 |
| 2-oxopropyl | CC(=O)CNC(=O)NCCO | CC(=O)CNC(=O)[N]CCO + [H] | 4.469 |
| chloromethyl | O=C(NCCl)NCCO | O=C([N]CCO)NCCl + [H] | 4.503 |
| trifluoromethoxy | O=C(NCCO)NOC(F)(F)F | O=C([N]CCO)NOC(F)(F)F + [H] | 4.743 |
| acetyl | CC(=O)NC(=O)NCCO | CC(=O)NC(=O)[N]CCO + [H] | 4.762 |